## Electron affinities of radicals, calculated (gas phase, 298.15 K, ±2 kJ/mol)

| radical | anion | electron affinity (kJ/mol) |
| --- | --- | --- |
| COc1ccc([C](O)C(C)=O)cc1 | COc1ccc([C-](O)C(C)=O)cc1 | 152 |
| COc1ccc(CC(=O)[C](O)CC#N)cc1 | COc1ccc(CC(=O)[C-](O)CC#N)cc1 | 190 |
| COc1ccc(CC(=O)C(O)[CH]C#N)cc1 | COc1ccc(CC(=O)C(O)[CH-]C#N)cc1 | 214 |
| [CH2]C(=O)C(O)c1ccc(OC)cc1 | [CH2-]C(=O)C(O)c1ccc(OC)cc1 | 229 |
| CP(C)[CH]C(=O)C(O)CCl | CP(C)[CH-]C(=O)C(O)CCl | 248 |
| COc1ccc(C([O])C(C)=O)cc1 | COc1ccc(C([O-])C(C)=O)cc1 | 250 |
| COc1ccc([CH]C(=O)C(O)CC#N)cc1 | COc1ccc([CH-]C(=O)C(O)CC#N)cc1 | 259 |
| CP(C)CC(=O)C([O])CCl | CP(C)CC(=O)C([O-])CCl | 279 |
| COc1ccc(CC(=O)C([O])CC#N)cc1 | COc1ccc(CC(=O)C([O-])CC#N)cc1 | 297 |